**Electron affinities of radicals, calculated (gas phase, 298.15 K, ±2 kJ/mol)**

radical: anion | electron affinity (kJ/mol)
- C=CCO[CH]C=O: C=CCO[CH-]C=O | 154.4
- C=CC[N]c1cccc(O)c1: C=CC[N-]c1cccc(O)c1 | 172.9
- CSC1CCCC[C]1C#N: CSC1CCCC[C-]1C#N | 174.2
- C=CCNc1cccc([O])c1: C=CCNc1cccc([O-])c1 | 210.5
- [CH2]S(=O)(=O)C=COC(F)C=C: C=CC(F)OC=CS([CH2-])(=O)=O | 226.0
- COC(=O)C=CC[S]: COC(=O)C=CC[S-] | 236.6
- [CH2]C(=O)Oc1cscc1C(N)=O: [CH2-]C(=O)Oc1cscc1C(N)=O | 256.7
- CC([O])C(O)c1ccc(C#N)cc1: CC([O-])C(O)c1ccc(C#N)cc1 | 300.2
- CC(O)C([O])c1ccc(C#N)cc1: CC(O)C([O-])c1ccc(C#N)cc1 | 307.4
- CC(=O)Oc1cscc1C([NH])=O: CC(=O)Oc1cscc1C([NH-])=O | 312.5